# Reaction enthalpies from bond strengths (calculated, gas phase, 298.15 K, bond dissociation enthalpies in kJ/mol, from a machine-learned potential, ±2 kJ/mol)

O=C(O)CC=CO + hydrogen chloride (Cl) → O=C(O)C(Cl)C=CO + hydrogen ([H][H])
Broken: C-H in O=C(O)CC=CO 314, Cl-H in hydrogen chloride (Cl) 431
Formed: C-Cl in O=C(O)C(Cl)C=CO 221, H-H in hydrogen ([H][H]) 435
ΔH = 745 - 656 = 89 kJ/mol

COOC(=O)CC1CC1 + methane (C) → COC(=O)CC1CC1 + methanol (CO)
Broken: O-O in COOC(=O)CC1CC1 153, C-H in methane (C) 438
Formed: O-C in COC(=O)CC1CC1 365, O-H in methanol (CO) 438
ΔH = 591 - 803 = -212 kJ/mol

CS(=O)(=O)C1COO1 + chloromethane (CCl) → methane (C) + O=S(=O)(CCl)C1COO1
Broken: H-C in CS(=O)(=O)C1COO1 437, C-Cl in chloromethane (CCl) 350
Formed: H-C in methane (C) 438, C-Cl in O=S(=O)(CCl)C1COO1 339
ΔH = 787 - 777 = 10 kJ/mol

NCOCC(=O)O + hydrogen chloride (Cl) → O=C(O)CCl + NCO
Broken: C-O in NCOCC(=O)O 331, Cl-H in hydrogen chloride (Cl) 431
Formed: C-Cl in O=C(O)CCl 317, O-H in NCO 438
ΔH = 762 - 755 = 7 kJ/mol

CC(C=O)=CCCl + hydrogen ([H][H]) → CC=CCCl + formaldehyde (C=O)
Broken: C-C in CC(C=O)=CCCl 397, H-H in hydrogen ([H][H]) 435
Formed: C-H in CC=CCCl 454, C-H in formaldehyde (C=O) 368
ΔH = 832 - 822 = 10 kJ/mol

C=C(O)CCN + hydrogen chloride (Cl) → NCCCl + vinyl alcohol (C=CO)
Broken: C-C in C=C(O)CCN 440, Cl-H in hydrogen chloride (Cl) 431
Formed: C-Cl in NCCCl 360, C-H in vinyl alcohol (C=CO) 458
ΔH = 871 - 818 = 53 kJ/mol

CC(=O)OC(C)(N)C#N + hydrogen ([H][H]) → CC(N)(O)C#N + acetaldehyde (CC=O)
Broken: O-C in CC(=O)OC(C)(N)C#N 414, H-H in hydrogen ([H][H]) 435
Formed: O-H in CC(N)(O)C#N 447, C-H in acetaldehyde (CC=O) 373
ΔH = 849 - 820 = 29 kJ/mol

CN1CCOC(C=O)C1 + hydrogen fluoride (F) → O=CF + CN1CCOCC1
Broken: C-C in CN1CCOC(C=O)C1 337, F-H in hydrogen fluoride (F) 570
Formed: C-F in O=CF 504, C-H in CN1CCOCC1 406
ΔH = 907 - 910 = -3 kJ/mol